## Geometry and vibrations (computed, isolated molecules, Å, at the energy minimum)

### CP(C)[C@H]1C=CCC[C@@H]1CF, C9H16FP

Vibrational wavenumbers, cm⁻¹: 50, 54, 95, 138, 166, 183, 198, 212, 230, 248, 294, 314, 369, 395, 439, 510, 553, 648, 689, 729, 749, 762, 822, 839, 879, 904, 928, 951, 953, 965, 983, 999, 1060, 1065, 1104, 1131, 1141, 1167, 1219, 1224, 1256, 1279, 1301, 1318, 1330, 1335, 1373, 1376, 1398, 1427, 1427, 1464, 1468, 1477, 1482, 1486, 1498, 1521, 1693, 2977, 3006, 3017, 3026, 3030, 3032, 3043, 3071, 3098, 3113, 3118, 3122, 3123, 3123, 3152, 3174
Zero-point energy: 613.0 kJ/mol
Entropy at 298.15 K (vibrations below 60 cm^-1 counted as 60): 462.8 J/(mol K)
Rotational constants (GHz): 1.167, 0.741, 0.536

27
CP(C)[C@H]1C=CCC[C@@H]1CF
P -0.950 -1.527 0.809
C 1.279 0.090 0.375
H 1.285 3.121 -1.285
H -2.520 0.382 0.834
F 3.316 -0.466 1.470
C 0.879 2.360 -0.617
H -1.369 0.435 2.182
C -2.176 -2.271 -0.337
C 2.309 -0.980 0.661
H 0.926 0.475 1.340
H 0.462 -1.266 -1.096
H 2.776 -1.318 -0.267
H 2.770 1.621 0.134
H 0.668 2.867 0.330
C 1.896 1.249 -0.399
H 2.235 0.878 -1.371
H -1.051 2.481 -1.721
H -1.667 -2.942 -1.029
C -0.705 0.509 -1.131
H -2.712 -0.701 2.231
H -2.742 -1.533 -0.906
H -2.877 -2.867 0.247
H -1.609 0.170 -1.623
C 0.086 -0.521 -0.382
C -0.386 1.804 -1.199
C -1.990 -0.220 1.572
H 1.870 -1.830 1.180

### C#Cc1[nH]c([C@H](NC)n2nccn2)cc1[P@](C)[C@H](S)C(C)(C)C, C16H24N5PS

Vibrational wavenumbers, cm⁻¹: 18, 21, 28, 44, 58, 63, 73, 96, 108, 118, 144, 159, 168, 172, 184, 193, 205, 218, 233, 245, 249, 258, 262, 270, 293, 326, 330, 344, 348, 360, 374, 395, 414, 448, 465, 493, 521, 575, 584, 594, 625, 651, 672, 682, 684, 693, 695, 706, 732, 764, 802, 817, 828, 836, 866, 882, 896, 902, 915, 947, 955, 965, 973, 975, 991, 1012, 1042, 1048, 1060, 1094, 1101, 1139, 1158, 1168, 1175, 1179, 1182, 1225, 1256, 1260, 1270, 1277, 1281, 1298, 1312, 1323, 1331, 1356, 1400, 1401, 1404, 1428, 1431, 1458, 1462, 1467, 1470, 1477, 1486, 1488, 1490, 1492, 1496, 1502, 1508, 1514, 1515, 1526, 1538, 1604, 2161, 2714, 3015, 3025, 3028, 3032, 3041, 3044, 3065, 3093, 3096, 3103, 3107, 3110, 3116, 3124, 3126, 3138, 3148, 3263, 3270, 3287, 3458, 3545, 3615
Zero-point energy: 1009.3 kJ/mol
Entropy at 298.15 K (vibrations below 60 cm^-1 counted as 60): 710.6 J/(mol K)
Rotational constants (GHz): 0.433, 0.115, 0.113

47
C#Cc1[nH]c([C@H](NC)n2nccn2)cc1[P@](C)[C@H](S)C(C)(C)C
C -0.419 1.849 4.202
C 0.229 -1.718 -0.056
C -0.886 -0.127 -1.194
H -3.854 0.061 1.987
H -1.704 4.270 2.094
H -0.038 4.111 2.654
C -2.754 2.138 3.419
N 2.339 -3.432 -1.174
C 2.629 -0.901 -4.871
H 0.635 2.082 4.050
C -0.958 1.660 1.714
C -1.073 3.875 2.893
H -0.734 2.317 5.135
H 2.485 -0.522 -5.866
H -0.031 -0.680 -3.056
H -2.855 2.746 -2.399
C 0.581 -1.807 -1.382
C -2.290 1.917 -2.053
H 2.557 -5.203 -2.249
N 1.735 -1.721 -4.309
H -1.480 2.190 0.914
P -1.429 -0.156 1.668
N 3.404 -1.388 -2.851
H -3.388 0.667 0.384
H -2.942 1.096 3.677
C -0.702 -0.652 0.081
H -3.417 2.421 2.600
H 3.873 -4.048 -2.536
H -3.430 -1.072 0.704
H -3.011 2.744 4.289
C 3.188 -4.447 -1.783
C 1.501 -2.750 -2.092
H 2.887 -2.762 -0.652
H 4.569 -0.115 -4.053
H 3.770 -4.930 -1.002
H -1.338 4.388 3.819
S 0.838 1.818 1.407
C 3.670 -0.697 -3.964
C -1.287 2.369 3.056
H 0.809 1.417 0.132
N -0.100 -0.841 -2.064
C -3.198 -0.098 1.135
H -0.516 0.769 4.309
N 2.259 -1.983 -3.121
H 0.593 -2.349 0.736
C -1.653 0.971 -1.651
H 0.937 -3.477 -2.681

### C#Cc1[nH]c([C@H](NC)n2nccn2)cc1[P@@](C)[C@H](S)C(C)(C)C, C16H24N5PS

Vibrational wavenumbers, cm⁻¹: 14, 24, 30, 37, 47, 61, 74, 88, 97, 109, 149, 160, 172, 180, 190, 201, 218, 230, 234, 255, 261, 262, 278, 292, 304, 307, 315, 318, 341, 368, 372, 396, 417, 446, 471, 501, 524, 566, 574, 584, 620, 638, 654, 673, 682, 693, 700, 719, 762, 767, 800, 818, 837, 844, 870, 893, 894, 907, 920, 944, 952, 960, 965, 974, 991, 1012, 1041, 1043, 1051, 1089, 1098, 1144, 1160, 1166, 1176, 1179, 1195, 1218, 1238, 1258, 1270, 1274, 1282, 1307, 1316, 1325, 1351, 1368, 1396, 1399, 1406, 1425, 1434, 1455, 1462, 1468, 1475, 1480, 1485, 1491, 1495, 1495, 1496, 1502, 1508, 1509, 1512, 1527, 1532, 1601, 2160, 2698, 3013, 3021, 3023, 3027, 3038, 3048, 3071, 3093, 3096, 3097, 3100, 3108, 3119, 3121, 3122, 3140, 3141, 3252, 3270, 3287, 3460, 3518, 3653
Zero-point energy: 1009.2 kJ/mol
Entropy at 298.15 K (vibrations below 60 cm^-1 counted as 60): 710.2 J/(mol K)
Rotational constants (GHz): 0.429, 0.119, 0.105

47
C#Cc1[nH]c([C@H](NC)n2nccn2)cc1[P@@](C)[C@H](S)C(C)(C)C
C -3.233 3.556 2.669
H 0.337 -4.600 -2.614
C 0.719 -2.409 -0.835
N 1.000 2.138 -0.352
H 4.932 -0.122 -0.969
N -3.433 3.205 0.488
C -1.068 3.478 -0.085
H 0.623 -4.470 1.124
C -1.072 -1.970 1.441
H 1.413 -1.754 -1.368
H -1.640 0.711 0.907
H 0.175 4.593 1.012
N -0.203 4.610 0.072
C 3.937 0.169 -0.742
H 3.361 -3.095 -1.000
H 1.896 -5.345 -2.258
H -1.202 5.910 -1.217
H 1.839 -3.718 -2.939
S -0.892 -2.254 -1.676
H -0.515 -4.794 -0.199
C -0.294 2.207 0.066
C 1.344 -4.405 -2.249
H -1.736 6.052 0.466
H 1.523 2.924 -0.698
H -0.440 -2.384 -2.928
H -3.407 3.686 3.721
H -1.178 -3.029 1.666
C 0.454 0.101 0.389
H 0.933 -5.788 -0.002
N -2.009 3.690 2.153
H -1.222 -1.410 2.364
C 2.775 -3.741 -0.343
P 0.640 -1.632 0.870
H 3.230 -4.732 -0.348
H 2.834 -3.338 0.667
C 1.479 0.869 -0.151
C 0.540 -4.774 0.079
C -4.119 3.251 1.633
C 2.808 0.506 -0.472
H -1.838 -1.678 0.723
H -5.179 3.075 1.650
C 1.327 -3.835 -0.830
H -1.552 3.533 -1.061
N -2.193 3.474 0.863
H -0.159 6.691 -0.030
C -0.870 5.883 -0.180
C -0.667 0.965 0.523

### C=C(/C=C\c1ccc(Cl)cc1)CO, C11H11ClO

Vibrational wavenumbers, cm⁻¹: 35, 49, 70, 105, 126, 155, 225, 252, 301, 318, 337, 381, 392, 417, 476, 493, 599, 631, 640, 692, 730, 766, 780, 798, 841, 853, 908, 937, 968, 980, 992, 996, 1005, 1034, 1061, 1119, 1127, 1187, 1195, 1203, 1246, 1293, 1309, 1337, 1366, 1408, 1427, 1443, 1463, 1506, 1532, 1610, 1643, 1680, 1695, 3006, 3120, 3125, 3144, 3153, 3180, 3198, 3213, 3215, 3237, 3819
Zero-point energy: 499.7 kJ/mol
Entropy at 298.15 K (vibrations below 60 cm^-1 counted as 60): 468.5 J/(mol K)
Rotational constants (GHz): 1.495, 0.331, 0.303

24
C=C(/C=C\c1ccc(Cl)cc1)CO
H 0.658 2.201 -2.265
H 2.843 -0.254 1.552
Cl 3.857 -2.895 1.322
C 1.315 -3.066 0.431
O -0.814 2.836 1.093
H 0.633 0.697 1.000
H -2.066 3.328 -0.486
C 2.066 -0.881 1.141
H 1.515 -4.117 0.288
C 0.071 -2.526 0.130
C -0.189 -1.164 0.303
H -0.338 3.639 -0.694
H -2.347 -1.330 0.180
H 0.081 0.451 -2.458
C 2.305 -2.233 0.933
C -0.007 1.405 -1.958
C -1.062 2.929 -0.306
C 0.822 -0.352 0.826
H -1.461 2.233 1.468
C -1.529 -0.648 -0.026
H -2.897 0.774 -0.675
C -1.842 0.545 -0.553
H -0.707 -3.172 -0.253
C -0.907 1.600 -0.992

### CC(C)NCc1nnc[nH]1, C6H12N4

Vibrational wavenumbers, cm⁻¹: 36, 56, 70, 200, 222, 233, 256, 321, 350, 414, 443, 549, 588, 671, 690, 712, 787, 839, 875, 930, 940, 957, 968, 1013, 1025, 1034, 1089, 1117, 1164, 1178, 1204, 1231, 1277, 1345, 1362, 1366, 1396, 1408, 1423, 1450, 1486, 1489, 1493, 1504, 1514, 1520, 1533, 1594, 3027, 3032, 3033, 3039, 3080, 3104, 3111, 3122, 3128, 3276, 3521, 3659
Zero-point energy: 499.2 kJ/mol
Entropy at 298.15 K (vibrations below 60 cm^-1 counted as 60): 415.0 J/(mol K)
Rotational constants (GHz): 2.807, 0.755, 0.695

22
CC(C)NCc1nnc[nH]1
H -0.702 -2.459 0.599
H 2.464 -1.470 -1.154
H 1.267 -1.516 -2.449
H -0.115 -3.044 -0.967
H -3.660 1.801 1.264
H 1.832 0.033 -1.839
H 1.658 -0.558 1.080
H 1.340 1.532 -0.394
C -0.575 1.738 0.443
C 1.570 -0.983 -1.548
N -2.349 2.916 0.029
H -0.438 -0.553 -0.933
C 0.134 -2.437 -0.097
C -2.677 1.967 0.862
N -1.595 1.197 1.160
C 0.458 -1.010 -0.505
H 0.996 -2.893 0.394
H 1.328 1.645 1.362
N -0.997 2.764 -0.245
C 0.815 1.203 0.507
N 0.772 -0.241 0.705
H -1.527 0.369 1.725

### CP(C)/C=C\OC(F)(F)F, C5H8F3OP

Vibrational wavenumbers, cm⁻¹: 18, 30, 82, 97, 182, 190, 210, 216, 243, 265, 425, 440, 478, 543, 608, 624, 678, 709, 718, 730, 752, 834, 886, 917, 921, 938, 973, 1079, 1211, 1227, 1275, 1316, 1319, 1331, 1399, 1467, 1470, 1478, 1485, 1679, 3030, 3035, 3120, 3121, 3129, 3145, 3173, 3219
Zero-point energy: 337.4 kJ/mol
Entropy at 298.15 K (vibrations below 60 cm^-1 counted as 60): 446.0 J/(mol K)
Rotational constants (GHz): 2.649, 0.513, 0.483

18
CP(C)/C=C\OC(F)(F)F
H -0.124 -2.472 -2.439
H -1.475 -1.321 -2.334
C 0.891 1.093 2.803
C -0.404 -1.422 -2.511
H -0.047 1.584 -2.474
H -0.681 -2.011 0.180
F 1.693 0.225 3.420
P 0.591 -0.437 -1.322
C -0.047 -0.504 1.411
H -1.346 1.081 -1.370
H 0.114 1.874 -0.740
H -0.457 -0.910 2.324
F 1.491 2.264 2.753
O 0.608 0.716 1.541
H -0.179 -1.085 -3.522
C -0.267 1.180 -1.486
F -0.207 1.208 3.553
C -0.153 -1.066 0.211